Computed geometry (isolated molecules, Å, at the energy minimum)

46
C14H22N2O8
H 0.6278 1.0101 2.9330
O -1.4419 0.9735 -5.0413
H 1.4170 -1.0698 -0.1639
H -2.0489 2.9883 0.2128
H 1.5604 0.1424 1.7431
C 1.1387 0.9002 -6.0698
C 0.5405 0.3122 2.0973
O -0.3180 0.8475 -3.0539
C -0.0549 -0.9812 2.6514
C -1.0034 3.2712 0.0834
H -0.3641 2.8368 2.0650
H -1.4959 -1.7797 0.3644
C -0.3111 0.9950 1.0201
H -1.1155 -0.8277 2.8620
O 0.6690 -0.0194 -6.6605
H 0.6114 1.0190 -0.9339
O 1.2644 -3.9917 3.5189
C -0.4385 -2.0489 0.3375
H 1.4648 4.0073 0.9008
H 2.0311 2.4738 1.5528
C -0.4662 1.0133 -4.3794
H 1.7033 2.6404 -0.1735
C 1.3611 2.9253 0.8225
H 2.4051 1.3491 -7.3391
H 0.3608 -1.3262 -1.5260
H -0.3819 -3.0273 -0.1400
H -0.7281 3.0825 -0.9551
N -1.5911 0.6784 -2.4203
C -0.0803 -4.0110 3.4587
H 1.1409 -2.4876 1.6960
N -0.5653 -3.3635 2.3712
O -1.9631 -3.2078 2.4272
H -0.9248 4.3455 0.2489
C 0.3707 -1.0368 -0.4748
O -0.7901 -4.5852 4.2625
C -0.1253 0.4188 -0.4011
C 0.0886 -2.2086 1.7573
C -0.0934 2.5231 1.0517
H 1.4925 -4.5364 4.2802
H -1.3565 0.8305 1.3101
H -2.3551 0.3700 -0.6476
H -2.1910 -3.7332 3.2145
O 0.8039 1.3151 -4.8189
O 2.1360 1.6852 -6.4773
H 0.4292 -1.2147 3.6028
C -1.4129 0.5022 -1.1700

Structure: CC(C)[C@@H]1CC[C@@H](N(O)C(=O)O)CC[C@H]1/C=N\OC(=O)OC(=O)O

35
C8H19BN2O4S
H 2.5087 -1.6622 1.4027
H 0.3707 2.7534 -2.8394
B -1.7536 -2.2869 2.5072
H 2.6581 -2.7524 0.1970
S -0.0336 -0.2802 1.7293
C 1.6231 -1.0760 -0.3350
H -2.2057 2.0727 -0.1649
C 2.5906 0.0856 -0.5433
O -2.8355 -1.4957 2.6876
H -1.3769 2.9314 -2.9741
H 2.8750 0.4850 0.4320
N -0.4420 -1.7938 2.1353
H -0.5458 3.4972 -1.5270
H 0.3097 -2.4433 1.9219
H -0.5716 -0.9391 -0.4229
H -2.6132 -0.5664 2.5437
H 3.4929 -0.2233 -1.0703
H -0.7542 0.5805 -2.4009
C -0.7806 1.3524 -1.6214
O -1.8345 -3.6383 2.6668
H 1.4765 -1.5811 -1.2924
C -2.1507 1.3232 -0.9546
H -2.7165 -3.9014 2.9326
H 2.1726 2.0971 -1.3057
C 0.3605 1.0449 -0.6468
C 1.7515 1.0942 -1.3106
O 1.2023 0.0802 2.3541
C -0.5642 2.7097 -2.2831
H 0.3262 1.7868 0.1568
C 0.2713 -0.3738 -0.0259
H 1.6626 0.7798 -2.3548
N 2.0203 -2.1000 0.6299
H -2.9283 1.5393 -1.6872
H -2.3760 0.3593 -0.5011
O -1.1896 0.5413 1.9646

Structure: CC(C)[C@@H]1CC[C@@H](N)[C@H]1S(=O)(=O)NB(O)O

49
C18H25N5O
C -2.5724 -1.8455 -1.9693
C 4.6989 1.4441 -1.2919
H 0.5202 -0.2469 4.5342
H 2.4780 3.3494 -2.6272
C 0.2499 2.1522 3.3212
C -1.5600 -1.5796 0.1068
H 0.1356 -1.3052 3.1847
N -3.7461 -2.2714 -4.1190
C -1.6319 0.7429 1.1334
H 5.7743 1.3157 -1.2791
H 2.0834 -1.5057 1.8200
H 0.9993 1.9049 -1.3040
H 0.2177 0.1688 -0.7688
C -2.6645 -0.3192 -4.0079
C 2.6740 0.7132 -0.5329
H 1.5669 0.6857 2.5420
N 4.2333 2.4280 -2.0515
H -0.8158 2.3492 3.4492
N -1.8747 -1.0867 -1.2259
H -1.9391 1.2137 0.1978
N 1.9799 -0.1672 0.2313
H -3.2819 -0.6324 0.9723
N 4.0124 0.5854 -0.5416
O -3.2545 -0.4080 -5.2312
H 0.6738 2.9633 2.7294
H 0.1852 1.8035 0.8416
C 0.5204 -0.1785 0.2194
C 0.4852 0.7985 2.6523
C -2.2063 -0.6732 1.1527
H 0.4200 -2.2073 -0.4765
H 3.0960 -1.9548 0.4352
C 2.0639 1.7369 -1.2944
C -3.8809 -1.6067 -5.2131
H -2.0977 0.5654 -3.7931
H -1.0745 -0.1816 3.8024
H 0.7089 2.1786 4.3094
C -0.0988 0.8174 1.2244
C -0.0127 -0.3036 3.5846
H 0.1640 -2.0707 1.2577
C -0.0438 -1.5958 0.3000
C 2.7264 -1.1216 1.0351
H -2.9272 -2.8297 -1.6479
H -2.0637 -1.1393 2.1276
H -1.9425 -2.6010 0.2337
H -4.4219 -1.8838 -6.0995
C -2.9561 -1.4489 -3.3177
H -2.0810 1.3298 1.9365
C 2.8952 2.5498 -2.0279
H 3.5849 -0.6320 1.4853

Structure: CC(C)[C@@H]1CC[C@@H](/N=C/c2cocn2)C[C@@H]1N(C)c1ccncn1